Distorted molecules: computed positions (Å), displacements from the relaxed shape (Å), forces (eV/Å, ±0.009) and work on the way back, half of force times distance (eV); atoms in the order of the SMILES, hydrogens last

O=C[C@H](/C=C/c1ccco1)CC(=O)O:

Positions:
O1 3.504 -1.875 0.921
C2 2.910 -0.813 0.672
C3 1.732 -0.797 -0.266
C4 0.472 -0.148 0.427
C5 -0.059 0.906 0.022
C6 -1.159 1.658 0.575
C7 -1.888 2.718 0.222
C8 -2.846 2.852 1.272
C9 -2.650 1.879 2.167
O10 -1.624 1.112 1.853
C11 1.459 -2.149 -0.798
C12 0.523 -2.006 -2.030
O13 0.433 -1.090 -2.734
O14 -0.181 -3.156 -2.228
H15 3.220 0.099 1.064
H16 1.988 -0.097 -1.147
H17 0.233 -0.517 1.330
H18 0.223 1.415 -1.044
H19 -1.885 3.342 -0.696
H20 -3.643 3.598 1.314
H21 -3.131 1.603 3.145
H22 2.231 -2.661 -1.053
H23 0.947 -2.835 -0.097
H24 -0.626 -3.146 -3.116

Displacements:
O1 -0.018 -0.064 -0.014
C2 -0.007 -0.005 0.022
C3 0.009 -0.037 0.012
C4 -0.098 -0.040 -0.001
C5 0.002 -0.070 0.060
C6 0.022 0.040 -0.029
C7 0.049 0.022 -0.025
C8 0.064 -0.017 -0.006
C9 0.023 -0.008 -0.015
O10 0.002 -0.002 0.062
C11 0.087 -0.004 0.000
C12 0.030 0.062 -0.016
O13 0.042 0.029 0.013
O14 -0.014 0.066 -0.001
H15 0.012 -0.071 -0.011
H16 -0.020 0.026 -0.026
H17 0.000 0.050 -0.022
H18 -0.030 -0.006 -0.069
H19 -0.076 0.058 -0.052
H20 0.035 -0.021 -0.025
H21 0.004 -0.010 0.034
H22 -0.047 0.025 0.025
H23 0.064 -0.087 -0.063
H24 0.046 -0.046 -0.076

Forces:
O1 -0.853 2.072 -0.163
C2 0.164 -3.849 -0.770
C3 -0.654 2.201 -0.193
C4 5.214 -3.933 -1.086
C5 -2.322 6.867 -5.612
C6 0.899 -2.526 2.153
C7 -0.892 0.865 -0.471
C8 -1.678 1.649 -0.256
C9 -1.139 -0.303 2.411
O10 1.467 0.477 -2.664
C11 -6.626 1.810 0.696
C12 0.505 -3.590 2.357
O13 -0.130 3.191 -2.216
O14 -0.287 -0.340 -0.806
H15 0.693 1.821 0.960
H16 -0.238 -0.929 1.269
H17 -0.986 -1.581 2.978
H18 -0.310 -1.439 2.543
H19 0.377 -0.785 0.910
H20 0.433 -0.365 0.017
H21 0.397 0.588 -1.357
H22 5.293 -2.921 -1.898
H23 0.061 0.628 -0.044
H24 0.611 0.391 1.239

Work:
O1 0.057
C2 -0.001
C3 0.045
C4 0.176
C5 0.411
C6 0.072
C7 0.006
C8 0.067
C9 0.030
O10 0.082
C11 0.292
C12 0.123
O13 -0.029
O14 0.009
H15 0.066
H16 0.026
H17 0.072
H18 0.079
H19 0.061
H20 -0.011
H21 0.025
H22 0.185
H23 0.024
H24 0.042

Sum of the work: 1.908 eV. Energy above the relaxed shape: 1.877 eV

C=C[C@H](N/C=C\[S@@](C)=O)C(F)(F)F:

Positions:
C1 1.245 1.683 1.649
C2 0.935 0.424 2.322
C3 0.461 -0.484 1.436
N4 0.078 -0.168 0.005
C5 0.898 -0.790 -0.832
C6 0.782 -0.346 -2.283
S7 -0.061 0.949 -2.671
C8 -1.654 0.356 -2.928
O9 -0.124 1.909 -1.631
C10 -0.676 -1.119 2.348
F11 -0.391 -1.455 3.272
F12 -1.889 -0.340 2.203
F13 -1.007 -2.282 1.483
H14 1.512 2.666 2.274
H15 1.065 1.957 0.692
H16 1.118 0.469 3.447
H17 1.130 -1.360 1.454
H18 -0.141 0.612 -0.021
H19 1.353 -1.633 -0.585
H20 1.504 -1.111 -2.963
H21 -1.818 -0.550 -3.834
H22 -2.391 0.886 -3.206
H23 -2.068 0.133 -1.847

Displacements:
C1 -0.003 -0.137 -0.058
C2 -0.020 -0.223 0.061
C3 -0.017 0.072 -0.053
N4 -0.088 0.109 -0.113
C5 0.071 0.096 0.071
C6 0.002 0.170 -0.082
S7 -0.006 0.013 0.059
C8 0.054 0.109 -0.038
O9 0.010 0.040 -0.071
C10 0.065 0.058 0.180
F11 0.082 0.024 -0.173
F12 -0.097 0.017 0.048
F13 0.096 0.027 -0.076
H14 -0.079 0.029 -0.049
H15 -0.092 -0.045 0.048
H16 0.061 -0.035 0.118
H17 -0.112 -0.023 -0.073
H18 0.066 -0.030 0.085
H19 -0.072 0.111 0.038
H20 0.149 -0.070 -0.016
H21 -0.115 -0.058 -0.146
H22 -0.018 -0.185 -0.070
H23 -0.076 0.340 0.095

Forces:
C1 0.235 -0.509 7.350
C2 4.319 11.053 -0.176
C3 -3.054 -5.579 -0.581
N4 5.625 -17.052 6.738
C5 -3.482 5.238 -8.294
C6 5.299 -8.363 5.005
S7 0.018 2.131 -7.139
C8 1.064 -7.738 2.139
O9 -0.393 2.687 3.936
C10 -9.912 8.606 -33.780
F11 7.494 -9.619 29.464
F12 1.950 -1.093 1.322
F13 -0.354 0.593 1.257
H14 -0.359 -2.527 -1.076
H15 -0.487 0.023 -3.053
H16 -0.511 -0.897 -1.877
H17 -0.111 0.044 -0.614
H18 -4.835 16.673 -1.945
H19 2.136 -3.224 1.169
H20 -2.333 2.868 1.331
H21 1.157 1.981 3.120
H22 -4.325 5.503 -2.458
H23 0.857 -0.800 -1.839

Work:
C1 0.179
C2 1.281
C3 0.159
N4 1.558
C5 0.167
C6 0.911
S7 0.197
C8 0.434
O9 0.088
C10 3.113
F11 2.357
F12 0.072
F13 0.057
H14 -0.004
H15 0.051
H16 0.111
H17 -0.028
H18 0.492
H19 0.234
H20 0.285
H21 0.352
H22 0.384
H23 0.256

Sum of the work: 12.703 eV. Energy above the relaxed shape: 11.422 eV